# Computed deprotonation enthalpies of CC(=O)Oc1ccnc(C(F)(F)F)n1 (gas phase, 298.15 K, ±0.6 kcal/mol)

ion formed	atom	deprotonation enthalpy (kcal/mol)
[CH2-]C(=O)Oc1ccnc(C(F)(F)F)n1	C	345.2